Computed enthalpies of isomers (gas phase, 298.15 K, from a machine-learned potential, ±3 kJ/mol)

**C12H21NOS**

isomer: ΔH relative to the lowest isomer listed (kJ/mol)
- NC(=O)C1(C[C@@H]2CCCS2)CCCCC1: 0.0
- CC[C@@H]1N[C@@H]2CCCC[C@H]2[C@@H](C(C)=O)S1: 58.2
- C1CCC[C@@]23OCS[C@@H]2CNC[C@@H]3CC1: 152.5

**C9H19O3PS**

- COP(=O)(OC)[C@@H]1CCC[C@H](SC)C1: 0.0
- CP(C)O[C@@H]1CCCC[C@H]1S(C)(=O)=O: 197.4